Conformers of CC(C)(C)[C@H]1CSCC[C@H](/C=N/O)[C@@H]1NN, computed (gas phase, atoms numbered as in the SMILES, hydrogens last, from a machine-learned potential, ±0.004 eV)

| conformer | shape | energy above the lowest (eV) |
| --- | --- | --- |
| 1 | C1-C2-C5-C6 45°; C9-C10-C11-N12 5°; C11-N12-O13-H35 180°; C10-C14-N15-N16 61°; C14-N15-N16-H38 155° | 0.000 |
| 2 | C1-C2-C5-C6 47°; C9-C10-C11-N12 128°; C11-N12-O13-H35 179°; C10-C14-N15-N16 52°; C14-N15-N16-H38 -169° | 0.058 |
| 3 | C1-C2-C5-C6 151°; C9-C10-C11-N12 -126°; C11-N12-O13-H35 -179°; C10-C14-N15-N16 156°; C14-N15-N16-H38 87° | 0.087 |
| 4 | C1-C2-C5-C6 35°; C9-C10-C11-N12 122°; C11-N12-O13-H35 179°; C10-C14-N15-N16 156°; C14-N15-N16-H38 89° | 0.145 |